Conformers of C[S@](=O)COCOCC1CC1 (calculated, gas phase, atoms numbered as in the SMILES, hydrogens last, machine-learned potential, ±0.4 kJ/mol)

conformer,shape,energy above the lowest (kJ/mol)
1,C1-S2-C4-O5 -62°; S2-C4-O5-C6 -100°; C4-O5-C6-O7 66°; O5-C6-O7-C8 71°; C6-O7-C8-C9 171°,0.0
2,C1-S2-C4-O5 -64°; S2-C4-O5-C6 -166°; C4-O5-C6-O7 63°; O5-C6-O7-C8 67°; C6-O7-C8-C9 179°,6.2
3,C1-S2-C4-O5 -63°; S2-C4-O5-C6 -99°; C4-O5-C6-O7 67°; O5-C6-O7-C8 90°; C6-O7-C8-C9 -71°,6.8
4,C1-S2-C4-O5 -62°; S2-C4-O5-C6 -139°; C4-O5-C6-O7 63°; O5-C6-O7-C8 60°; C6-O7-C8-C9 52°,7.7
5,C1-S2-C4-O5 54°; S2-C4-O5-C6 90°; C4-O5-C6-O7 71°; O5-C6-O7-C8 -176°; C6-O7-C8-C9 179°,9.5